Computed bond strengths (isolated molecules, 298.15 K, ±0.5 kcal/mol)

Fc1ccc(C2CC2)s1

bond: radicals formed, bond dissociation enthalpy (kcal/mol)
C-F: fluorine atom ([F]) + [c]1ccc(C2CC2)s1, 123.9
C-C: Fc1cc[c]s1 + [CH]1CC1, 117.6
C-H: Fc1[c]cc(C2CC2)s1 + hydrogen atom ([H]), 117.5
C-H: Fc1c[c]c(C2CC2)s1 + hydrogen atom ([H]), 115.4
C-H: Fc1ccc([C]2CC2)s1 + hydrogen atom ([H]), 94.7
C-H: Fc1ccc(C2[CH]C2)s1 + hydrogen atom ([H]), 109.0

CC(=S)Br

C-C: methyl radical ([CH3]) + S=[C]Br, 85.9
C-Br: C[C]=S + bromine atom ([Br]), 64.7
C-H: [CH2]C(=S)Br + hydrogen atom ([H]), 86.4

cyclopropylbenzene (c1ccc(C2CC2)cc1)

C-C: phenyl radical ([c]1ccccc1) + [CH]1CC1, 112.4
C-H: [c]1ccc(C2CC2)cc1 + hydrogen atom ([H]), 113.0
C-H: [c]1cccc(C2CC2)c1 + hydrogen atom ([H]), 112.4
C-H: [c]1ccccc1C1CC1 + hydrogen atom ([H]), 112.0
C-H: c1ccc([C]2CC2)cc1 + hydrogen atom ([H]), 97.6
C-H: [CH]1CC1c1ccccc1 + hydrogen atom ([H]), 108.2